**Electron affinities of radicals, calculated (gas phase, 298.15 K, from a machine-learned potential, ±0.5 kcal/mol)**

radical	anion	electron affinity (kcal/mol)
[C]#CC1C=CC=C1	[C-]#CC1C=CC=C1	69.6
O=C1C[C]1c1ccc(Cl)cc1	O=C1C[C-]1c1ccc(Cl)cc1	55.7